**Conformers, calculated (isolated molecules, atoms numbered as in the SMILES, hydrogens last, ±0.4 kJ/mol)**

**N#CC[C@@H](Br)COc1ccccc1**

conformer,shape,ΔE (kJ/mol)
1,C2-C3-C4-Br5 -65°; C3-C4-C6-O7 59°; C4-C6-O7-C8 180°; C6-O7-C8-C9 -179°,0.00
2,C2-C3-C4-Br5 176°; C3-C4-C6-O7 -53°; C4-C6-O7-C8 -178°; C6-O7-C8-C9 179°,1.86
3,C2-C3-C4-Br5 66°; C3-C4-C6-O7 62°; C4-C6-O7-C8 179°; C6-O7-C8-C9 1°,1.86
4,C2-C3-C4-Br5 -64°; C3-C4-C6-O7 58°; C4-C6-O7-C8 77°; C6-O7-C8-C9 6°,2.28
5,C2-C3-C4-Br5 67°; C3-C4-C6-O7 61°; C4-C6-O7-C8 78°; C6-O7-C8-C9 -176°,3.74

**CS(=O)(=O)[C@@H]1C[C@@H](N)N[C@@H](CCC[C@@H]2CCCSC2)N1**

conformer,shape,ΔE (kJ/mol)
1,C1-S2-C5-C6 -78°; C6-C7-N8-H28 -61°; N9-C10-C11-C12 -66°; C10-C11-C12-C13 -179°; C11-C12-C13-C14 -61°,0.00
2,C1-S2-C5-C6 -169°; C6-C7-N8-H28 -59°; N9-C10-C11-C12 -66°; C10-C11-C12-C13 -70°; C11-C12-C13-C14 179°,4.48
3,C1-S2-C5-C6 -168°; C6-C7-N8-H28 -178°; N9-C10-C11-C12 -180°; C10-C11-C12-C13 176°; C11-C12-C13-C14 176°,5.20
4,C1-S2-C5-C6 59°; C6-C7-N8-H28 76°; N9-C10-C11-C12 -60°; C10-C11-C12-C13 -176°; C11-C12-C13-C14 -178°,8.25
5,C1-S2-C5-C6 -174°; C6-C7-N8-H28 -59°; N9-C10-C11-C12 -64°; C10-C11-C12-C13 -177°; C11-C12-C13-C14 -171°,11.28

**CC[C@@H]1NC(=O)[C@@H]1B(O)O**

conformer,shape,ΔE (kJ/mol)
1,C1-C2-C3-N4 -68°; C5-C7-B8-O9 27°; C7-B8-O9-H19 -4°; C7-B8-O10-H20 -178°; hydrogen bond O9-H···O6 2.13 Å,0.00
2,C1-C2-C3-N4 43°; C5-C7-B8-O9 -156°; C7-B8-O9-H19 -178°; C7-B8-O10-H20 -4°; hydrogen bond O10-H···O6 2.15 Å,3.51
3,C1-C2-C3-N4 -67°; C5-C7-B8-O9 25°; C7-B8-O9-H19 -3°; C7-B8-O10-H20 1°; hydrogen bond O9-H···O6 2.13 Å,13.87

**CC[C@@H]1NC(=O)[C@H]1B(O)O**

conformer,shape,ΔE (kJ/mol)
1,C1-C2-C3-N4 173°; C5-C7-B8-O9 151°; C7-B8-O9-H19 179°; C7-B8-O10-H20 4°; hydrogen bond O10-H···O6 2.16 Å,0.00
2,C1-C2-C3-N4 -68°; C5-C7-B8-O9 150°; C7-B8-O9-H19 180°; C7-B8-O10-H20 5°; hydrogen bond O10-H···O6 2.16 Å,0.23
3,C1-C2-C3-N4 171°; C5-C7-B8-O9 -28°; C7-B8-O9-H19 4°; C7-B8-O10-H20 0°; hydrogen bond O9-H···O6 2.17 Å,12.20
4,C1-C2-C3-N4 -67°; C5-C7-B8-O9 152°; C7-B8-O9-H19 1°; C7-B8-O10-H20 4°; hydrogen bond O10-H···O6 2.16 Å,13.58
5,C1-C2-C3-N4 -68°; C5-C7-B8-O9 71°; C7-B8-O9-H19 -176°; C7-B8-O10-H20 176°,26.14